# Conformers (calculated, isolated molecules, atoms numbered as in the SMILES, hydrogens last, from a machine-learned potential, ±0.1 kcal/mol)

## O=Cc1nc([C@@H](C=O)CO)n[nH]1

conformer	shape	ΔE (kcal/mol)
1	O1-C2-C3-N4 -180°; N4-C5-C6-C7 -47°; C5-C6-C7-O8 133°; C5-C6-C9-O10 174°; C6-C9-O10-H18 67°; hydrogen bond O10-H···O8 2.15 Å	0.00
2	O1-C2-C3-N4 -180°; N4-C5-C6-C7 155°; C5-C6-C7-O8 133°; C5-C6-C9-O10 172°; C6-C9-O10-H18 68°; hydrogen bond O10-H···O8 2.16 Å	0.04
3	O1-C2-C3-N4 -179°; N4-C5-C6-C7 169°; C5-C6-C7-O8 125°; C5-C6-C9-O10 -60°; C6-C9-O10-H18 -68°; hydrogen bond O10-H···O8 2.23 Å	0.23
4	O1-C2-C3-N4 180°; N4-C5-C6-C7 87°; C5-C6-C7-O8 -2°; C5-C6-C9-O10 -68°; C6-C9-O10-H18 59°; hydrogen bond O10-H···N11 2.13 Å	0.35
5	O1-C2-C3-N4 -180°; N4-C5-C6-C7 -126°; C5-C6-C7-O8 136°; C5-C6-C9-O10 62°; C6-C9-O10-H18 -70°; hydrogen bond O10-H···N4 2.20 Å	0.93

## O=Cc1nc(C(F)(F)F)n[nH]1

conformer	shape	ΔE (kcal/mol)
1	O1-C2-C3-N4 -180°; N4-C5-C6-F7 0°	0.00
2	O1-C2-C3-N4 0°; N4-C5-C6-F7 179°	5.22

## O=Cc1nc(C(F)F)c2c(C=O)nc(O)cc2n1

conformer	shape	ΔE (kcal/mol)
1	O1-C2-C3-N4 5°; N4-C5-C6-F7 20°; C9-C10-C11-O12 -27°; N13-C14-O15-H22 0°	0.00
2	O1-C2-C3-N4 -1°; N4-C5-C6-F7 107°; C9-C10-C11-O12 -146°; N13-C14-O15-H22 -1°	2.19
3	O1-C2-C3-N4 177°; N4-C5-C6-F7 92°; C9-C10-C11-O12 37°; N13-C14-O15-H22 1°	2.90
4	O1-C2-C3-N4 -6°; N4-C5-C6-F7 -20°; C9-C10-C11-O12 26°; N13-C14-O15-H22 -180°	3.69
5	O1-C2-C3-N4 -179°; N4-C5-C6-F7 -16°; C9-C10-C11-O12 -155°; N13-C14-O15-H22 -1°	6.01

## O=Cc1nc(C(F)F)nn1[C@@H](F)[C@@H](O)[C@@]1(C(F)(F)F)CCNC1

conformer	shape	ΔE (kcal/mol)
1	O1-C2-C3-N4 -178°; N4-C5-C6-F7 60°; N9-N10-C11-F12 117°; N10-C11-C13-O14 26°; C11-C13-O14-H28 112°; hydrogen bond O14-H···N22 1.89 Å	0.00
2	O1-C2-C3-N4 -176°; N4-C5-C6-F7 -56°; N9-N10-C11-F12 -82°; N10-C11-C13-O14 41°; C11-C13-O14-H28 -73°; hydrogen bond O14-H···N9 2.16 Å	0.25
3	O1-C2-C3-N4 179°; N4-C5-C6-F7 -59°; N9-N10-C11-F12 -63°; N10-C11-C13-O14 52°; C11-C13-O14-H28 178°	0.50
4	O1-C2-C3-N4 -177°; N4-C5-C6-F7 -134°; N9-N10-C11-F12 -65°; N10-C11-C13-O14 62°; C11-C13-O14-H28 78°	0.99

## O=Cc1nc(C(F)F)nn1[C@@H](F)[C@@H](O)[C@]1(C(F)(F)F)CCNC1

conformer	shape	ΔE (kcal/mol)
1	O1-C2-C3-N4 -178°; N4-C5-C6-F7 58°; N9-N10-C11-F12 -62°; N10-C11-C13-O14 51°; C11-C13-O14-H28 -179°	0.00
2	O1-C2-C3-N4 -176°; N4-C5-C6-F7 129°; N9-N10-C11-F12 -63°; N10-C11-C13-O14 62°; C11-C13-O14-H28 79°	0.43
3	O1-C2-C3-N4 174°; N4-C5-C6-F7 125°; N9-N10-C11-F12 137°; N10-C11-C13-O14 -53°; C11-C13-O14-H28 -44°; hydrogen bond O14-H···O1 1.90 Å	0.56
4	O1-C2-C3-N4 177°; N4-C5-C6-F7 138°; N9-N10-C11-F12 -71°; N10-C11-C13-O14 64°; C11-C13-O14-H28 178°	2.21
5	O1-C2-C3-N4 175°; N4-C5-C6-F7 90°; N9-N10-C11-F12 132°; N10-C11-C13-O14 -42°; C11-C13-O14-H28 -55°; hydrogen bond O14-H···O1 1.90 Å; hydrogen bond N22-H···N9 2.27 Å	3.20

## O=Cc1nc(CSC2CCCCC2)co1

conformer	shape	ΔE (kcal/mol)
1	O1-C2-C3-N4 -180°; N4-C5-C6-S7 -90°; C5-C6-S7-C8 59°; C6-S7-C8-C9 -175°; S7 on C8 equatorial	0.00
2	O1-C2-C3-N4 -179°; N4-C5-C6-S7 70°; C5-C6-S7-C8 60°; C6-S7-C8-C9 -172°; S7 on C8 equatorial	0.53
3	O1-C2-C3-N4 -179°; N4-C5-C6-S7 94°; C5-C6-S7-C8 -56°; C6-S7-C8-C9 -141°; S7 on C8 equatorial	0.98
4	O1-C2-C3-N4 -180°; N4-C5-C6-S7 98°; C5-C6-S7-C8 -60°; C6-S7-C8-C9 169°; S7 on C8 axial	1.23
5	O1-C2-C3-N4 -180°; N4-C5-C6-S7 -70°; C5-C6-S7-C8 -60°; C6-S7-C8-C9 -142°; S7 on C8 equatorial	1.50